Computed isomers (isolated molecules, 298.15 K)

C7H14O2S (±0.2 kcal/mol)

isomer,enthalpy above the lowest of these (kcal/mol)
C[S@@](=O)[C@@H]1O[C@@H]1C(C)(C)C,5.4
C[S@@](=O)[C@H]1O[C@H]1C(C)(C)C,4.0
C[S@@](=O)[C@H]1O[C@@H]1C(C)(C)C,0.3
C[S@@](=O)[C@@H]1O[C@H]1C(C)(C)C,0.0

C10H13NS (±0.5 kcal/mol)

isomer,enthalpy above the lowest of these (kcal/mol)
CC(C)C(=S)Cc1ccncc1,9.1
CCCC(=S)c1ccc(N)cc1,0.0

C12H12F2O2 (±0.3 kcal/mol)

isomer,enthalpy above the lowest of these (kcal/mol)
O=C(/C=C(/O)C(F)F)CCc1ccccc1,8.3
O=C(/C=C(\O)C(F)F)CCc1ccccc1,0.0

C10H11Cl (±0.2 kcal/mol)

isomer,enthalpy above the lowest of these (kcal/mol)
ClC[C@@H]1C[C@@H]1c1ccccc1,0.5
ClC[C@@H]1C[C@H]1c1ccccc1,0.0

C11H14O2 (±0.2 kcal/mol)

isomer,enthalpy above the lowest of these (kcal/mol)
C=C/C=C(\C(=O)[C@@H]1CO1)C1CCC1,0.6
C=C/C=C(/C(=O)[C@@H]1CO1)C1CCC1,0.0

C14H19N3O4 (±0.3 kcal/mol)

isomer,enthalpy above the lowest of these (kcal/mol)
O=C(O[C@@H](CC(=O)C1CC1)[C@@H]1NCCCO1)c1ncc[nH]1,0.6
O=C(O[C@@H](CC(=O)C1CC1)[C@H]1NCCCO1)c1ncc[nH]1,0.0